## Computed electron affinities of radicals (gas phase, 298.15 K, from a machine-learned potential, ±2 kJ/mol)

| radical | anion | electron affinity (kJ/mol) |
| --- | --- | --- |
| [CH2]C(=O)NC(=S)C[SiH3] | [CH2-]C(=O)NC(=S)C[SiH3] | 252 |
| CC(=O)[N]C(=S)C[SiH3] | CC(=O)[N-]C(=S)C[SiH3] | 277 |
| CC(C)(C)C1=Cc2cccc(F)c2[N]1 | CC(C)(C)c1cc2cccc(F)c2[n-]1 | 257 |
| NC([N]C(=O)c1ccccc1)[N+](=O)[O-] | NC([N-]C(=O)c1ccccc1)[N+](=O)[O-] | 365 |
| O=C([CH]n1nccn1)c1nnon1 | O=C([CH-]n1nccn1)c1nnon1 | 281 |
| CC(C)[C](O)C(=O)OCCl | CC(C)[C-](O)C(=O)OCCl | 155 |
| CC(C)C([O])C(=O)OCCl | CC(C)C([O-])C(=O)OCCl | 253 |
| [CH2]S(=O)(=O)c1cc(C)nc(CC)n1 | [CH2-]S(=O)(=O)c1cc(C)nc(CC)n1 | 251 |
| [NH]C1=CC1C1CC1 | [NH-]C1=CC1C1CC1 | 157 |